## Reaction enthalpies from bond strengths (computed, isolated molecules, 298.15 K, bond dissociation enthalpies in kcal/mol, from a machine-learned potential, ±0.6 kcal/mol)

CC(=O)C(CCl)CCC(F)(F)F + Cl -> FC(F)(F)CCCl + CC(=O)CCCl: ΔH 8.1 kcal/mol
  broken: C-C in CC(=O)C(CCl)CCC(F)(F)F 82.0, Cl-H in Cl 103.0
  formed: C-Cl in FC(F)(F)CCCl 83.7, C-H in CC(=O)CCCl 93.2

CC(=O)CC(CCC#N)c1ccccc1 + N -> CC(=O)CC(CN)c1ccccc1 + CC#N: ΔH 7.9 kcal/mol
  broken: C-C in CC(=O)CC(CCC#N)c1ccccc1 83.9, N-H in N 107.2
  formed: C-N in CC(=O)CC(CN)c1ccccc1 86.9, C-H in CC#N 96.3